**Skateboard cut from calcium oxide, Ca14O14, calculated**

Root-mean-square spreads of the atoms along three axes (Å): as cut 3.8 × 3.4 × 1.2, relaxed 3.6 × 2.1 × 1.3

Energy released: 27.0 eV, ±2%